# Calculated tautomers (gas phase, 298.15 K, ±0.4 kcal/mol)

tautomer A,tautomer B,ΔH (A to B) (kcal/mol),ΔG (A to B) (kcal/mol),B at equilibrium (%)
C#Cc1nc[nH]n1,C#Cc1nnc[nH]1,5.0,4.8,<1
C#Cc1nc[nH]n1,C#Cc1ncn[nH]1,-0.7,-0.7,77
CC(=O)NCC=NCC(C)(C)C,C=C(O)NCC=NCC(C)(C)C,25.8,27.4,<1
CC(=O)NCC=NCC(C)(C)C,CC(O)=NCC=NCC(C)(C)C,12.2,13.8,<1